Tautomers, computed (isolated molecules, 298.15 K, from a machine-learned potential, ±2 kJ/mol):

tautomer A: tautomer B; ΔH (A to B) (kJ/mol); ΔG (A to B) (kJ/mol)
[O-][N+](O)=C1COC(F)C1: O=[N+]([O-])C1COC(F)C1; -47.2; -46.0
CC(O)=NCN=C1C=CC=C(O)C1: CC(=O)NCNc1cccc(O)c1; -138.2; -140.3
C=C(O)NCNC1=CC=CC(=O)C1: CC(=O)NCNc1cccc(O)c1; -167.3; -166.9
CC(O)=NCN=C1C=C(O)C=CC1: CC(=O)NCNc1cccc(O)c1; -136.3; -138.3
CC(O)=NCNC1=CC(=O)CC=C1: CC(=O)NCNc1cccc(O)c1; -106.1; -101.2
C#CC=C(O)OCC(=C)O: C#CCC(=O)OCC(C)=O; -123.0; -128.0
C#CCC(=O)OC=C(C)O: C#CCC(=O)OCC(C)=O; -36.4; -37.2
C#CCC(=O)OCC(=C)O: C#CCC(=O)OCC(C)=O; -41.9; -46.0
C#CC=C(O)OC=C(C)O: C#CCC(=O)OCC(C)=O; -110.7; -112.8
CC(C)=C1C=CC(C(N)=O)O1: CC(C)c1ccc(C(N)=O)o1; -55.9; -56.8
CC(C)c1ccc(C(=N)O)o1: CC(C)c1ccc(C(N)=O)o1; -48.5; -52.6
CC(C)=C1C=CC(C(=N)O)O1: CC(C)c1ccc(C(N)=O)o1; -109.0; -111.4
CC(C)=c1ccc(=C(N)O)o1: CC(C)c1ccc(C(N)=O)o1; -137.1; -136.9